Enthalpies of homolysis, calculated (isolated molecules, 298.15 K, from a machine-learned potential, ±0.5 kcal/mol)

**COCC#CCN**

| bond | radicals formed | enthalpy of homolysis (kcal/mol) |
| --- | --- | --- |
| C-C | [CH2]OC + [C]#CCN | 118.7 |
| C-C | [C]#CCOC + [CH2]N | 116.5 |
| N-H | COCC#CC[NH] + [H] | 101.3 |
| C-H | [CH2]OCC#CCN + [H] | 96.8 |
| C-O | [CH3] + NCC#CC[O] | 84.7 |
| C-H | CO[CH]C#CCN + [H] | 83.7 |
| C-H | COCC#C[CH]N + [H] | 81.3 |
| C-N | [CH2]C#CCOC + [NH2] | 73.8 |
| C-O | C[O] + [CH2]C#CCN | 72.1 |

**COCC#CCOC(C)=O**

| bond | radicals formed | enthalpy of homolysis (kcal/mol) |
| --- | --- | --- |
| C-C | [C]#CCOC + [CH2]OC(C)=O | 121.2 |
| C-C | [CH2]OC + [C]#CCOC(C)=O | 120.2 |
| C-O | COCC#CC[O] + C[C]=O | 100.3 |
| C-H | [CH2]C(=O)OCC#CCOC + [H] | 98.6 |
| C-H | [CH2]OCC#CCOC(C)=O + [H] | 97.0 |
| C-C | COCC#CCO[C]=O + [CH3] | 94.8 |
| C-H | COCC#C[CH]OC(C)=O + [H] | 87.3 |
| C-H | CO[CH]C#CCOC(C)=O + [H] | 85.2 |
| C-O | [CH3] + CC(=O)OCC#CC[O] | 85.1 |
| C-O | [CH2]C#CCOC + CC([O])=O | 74.7 |
| C-O | C[O] + [CH2]C#CCOC(C)=O | 72.5 |

**COCC#CCSC**

| bond | radicals formed | enthalpy of homolysis (kcal/mol) |
| --- | --- | --- |
| C-C | [CH2]OC + [C]#CCSC | 119.5 |
| C-C | [C]#CCOC + [CH2]SC | 116.2 |
| C-H | [CH2]OCC#CCSC + [H] | 97.7 |
| C-H | [CH2]SCC#CCOC + [H] | 94.7 |
| C-H | CO[CH]C#CCSC + [H] | 85.1 |
| C-O | [CH3] + CSCC#CC[O] | 84.9 |
| C-H | COCC#C[CH]SC + [H] | 83.6 |
| C-S | COCC#CC[S] + [CH3] | 75.4 |
| C-O | C[O] + [CH2]C#CCSC | 72.1 |
| C-S | [CH2]C#CCOC + C[S] | 61.3 |